Geometry of FC(F)(F)O[C@H]1CCC=C1Cc1ccccc1, C13H13F3O, computed (isolated molecules, Å, at the energy minimum)

30
C13H13F3O
F -2.158 0.931 -3.650
C -2.038 0.443 -2.426
F -2.214 1.454 -1.561
F -3.051 -0.410 -2.214
O -0.841 -0.131 -2.310
C -0.590 -0.807 -1.038
C -0.812 -2.316 -1.148
C 0.580 -2.923 -1.398
C 1.509 -1.821 -0.976
C 0.880 -0.662 -0.768
C 1.472 0.657 -0.383
C 0.923 1.154 0.934
C -0.004 2.192 0.979
C -0.532 2.620 2.194
C -0.136 2.012 3.378
C 0.790 0.973 3.343
C 1.311 0.547 2.129
H -1.213 -0.332 -0.281
H -1.540 -2.553 -1.919
H -1.203 -2.674 -0.197
H 0.733 -3.838 -0.826
H 0.738 -3.175 -2.449
H 2.578 -1.954 -0.880
H 2.556 0.559 -0.326
H 1.250 1.389 -1.163
H -0.318 2.665 0.058
H -1.252 3.426 2.211
H -0.544 2.344 4.322
H 1.103 0.497 4.261
H 2.024 -0.268 2.103

Rotational constants (GHz): 0.656, 0.338, 0.257